Isomers of C14H17F3N2O3S2, computed (isolated molecules, 298.15 K, ±0.015 eV)

| isomer | ΔH relative to the lowest isomer listed (eV) |
| --- | --- |
| CCC[C@@](C)(COC(F)(F)F)c1nc(S)sc1CO[C@@]1(C#N)CO1 | 0.000 |
| CCC[C@@](C)(COC(F)(F)F)c1nc(S)sc1CO[C@]1(C#N)CO1 | 0.018 |